## Calculated conformers (isolated molecules, atoms numbered as in the SMILES, hydrogens last, ±0.1 kcal/mol)

### C=CC[C@H](N)C(=O)O

{"conformer": "1", "shape": "C1-C2-C3-C4 -109°; C2-C3-C4-N5 60°; C3-C4-N5-H15 89°; C3-C4-C6-O7 -40°; C4-C6-O8-H17 -3°; hydrogen bond O8-H···N5 1.90 Å", "relative_energy_kcal_per_mol": 0.00}
{"conformer": "2", "shape": "C1-C2-C3-C4 116°; C2-C3-C4-N5 -65°; C3-C4-N5-H15 32°; C3-C4-C6-O7 -74°; C4-C6-O8-H17 3°; hydrogen bond O8-H···N5 1.92 Å", "relative_energy_kcal_per_mol": 0.22}
{"conformer": "3", "shape": "C1-C2-C3-C4 113°; C2-C3-C4-N5 63°; C3-C4-N5-H15 -75°; C3-C4-C6-O7 117°; C4-C6-O8-H17 179°", "relative_energy_kcal_per_mol": 1.49}
{"conformer": "4", "shape": "C1-C2-C3-C4 -122°; C2-C3-C4-N5 -65°; C3-C4-N5-H15 168°; C3-C4-C6-O7 104°; C4-C6-O8-H17 178°", "relative_energy_kcal_per_mol": 1.58}
{"conformer": "5", "shape": "C1-C2-C3-C4 -11°; C2-C3-C4-N5 -68°; C3-C4-N5-H15 152°; C3-C4-C6-O7 -73°; C4-C6-O8-H17 3°; hydrogen bond O8-H···N5 1.91 Å", "relative_energy_kcal_per_mol": 1.64}

### C=CC[C@H](NC#CC)C(=O)O

{"conformer": "1", "shape": "C1-C2-C3-C4 -104°; C2-C3-C4-N5 61°; C3-C4-N5-C6 83°; C3-C4-C9-O10 -36°; C4-C9-O11-H22 -4°; hydrogen bond O11-H···N5 1.98 Å", "relative_energy_kcal_per_mol": 0.00}
{"conformer": "2", "shape": "C1-C2-C3-C4 -110°; C2-C3-C4-N5 66°; C3-C4-N5-C6 74°; C3-C4-C9-O10 133°; C4-C9-O11-H22 -178°", "relative_energy_kcal_per_mol": 0.59}
{"conformer": "3", "shape": "C1-C2-C3-C4 -122°; C2-C3-C4-N5 -65°; C3-C4-N5-C6 162°; C3-C4-C9-O10 95°; C4-C9-O11-H22 177°", "relative_energy_kcal_per_mol": 0.72}
{"conformer": "4", "shape": "C1-C2-C3-C4 118°; C2-C3-C4-N5 -62°; C3-C4-N5-C6 96°; C3-C4-C9-O10 121°; C4-C9-O11-H22 -180°; hydrogen bond N5-H···O10 2.16 Å", "relative_energy_kcal_per_mol": 1.40}
{"conformer": "5", "shape": "C1-C2-C3-C4 111°; C2-C3-C4-N5 60°; C3-C4-N5-C6 54°; C3-C4-C9-O10 -68°; C4-C9-O11-H22 -177°", "relative_energy_kcal_per_mol": 1.62}